A distorted molecule: calculated positions (Å) and forces (eV/Å, ±0.009); atoms in the order of the SMILES, hydrogens last

C=CO[C@H](/C=C/CN)N(C)C

Energy above the relaxed shape: 0.338 eV

atom x y z Fx Fy Fz
C1 1.984 1.966 0.955 -0.679 -0.406 1.945
C2 1.880 1.612 -0.316 -0.560 0.109 -1.524
O3 0.845 0.956 -0.944 0.629 0.416 0.468
C4 -0.375 0.750 -0.183 0.704 0.264 -0.134
C5 -0.257 -0.473 0.643 -1.658 -1.489 1.133
C6 0.784 -1.317 0.662 -1.223 0.339 1.369
C7 0.870 -2.542 1.538 -0.077 -0.442 -0.175
N8 -0.355 -2.735 2.352 0.760 -0.609 0.749
N9 -1.480 0.715 -1.069 -0.225 0.661 -0.391
C10 -1.693 2.007 -1.724 0.250 -0.031 -0.174
C11 -1.435 -0.343 -2.065 0.031 -0.853 1.002
H12 1.274 1.654 1.777 0.824 0.363 -1.277
H13 2.846 2.525 1.285 0.010 0.002 -0.176
H14 2.606 1.935 -1.076 -0.253 -0.286 0.517
H15 -0.497 1.626 0.462 -0.028 0.010 -0.011
H16 -1.213 -0.738 1.225 1.595 0.454 -0.860
H17 1.635 -1.037 0.118 1.154 0.079 -0.759
H18 0.923 -3.413 0.847 0.083 0.358 0.486
H19 1.828 -2.552 2.135 -0.843 0.200 -0.555
H20 -0.417 -2.017 3.083 0.127 -0.195 -0.471
H21 -0.231 -3.619 2.884 -0.224 0.800 -0.577
H22 -0.888 2.261 -2.451 -0.445 -0.222 0.285
H23 -1.724 2.806 -0.985 -0.054 -0.072 0.070
H24 -2.656 1.964 -2.236 0.148 0.112 -0.043
H25 -2.409 -0.387 -2.541 0.095 0.136 -0.392
H26 -0.601 -0.225 -2.773 -0.333 -0.075 0.011
H27 -1.338 -1.295 -1.507 0.193 0.376 -0.514